Electron affinities of radicals, calculated (isolated molecules, 298.15 K, ±0.03 eV)

radical	anion	electron affinity (eV)
CC(C)C[N]C(=O)C(Cl)CS(C)(=O)=O	CC(C)C[N-]C(=O)C(Cl)CS(C)(=O)=O	3.645
CC(C)CNC(=O)[C](Cl)CS(C)(=O)=O	CC(C)CNC(=O)[C-](Cl)CS(C)(=O)=O	2.402
[CH2]S(=O)(=O)CC(Cl)C(=O)NCC(C)C	[CH2-]S(=O)(=O)CC(Cl)C(=O)NCC(C)C	2.812